**Calculated proton affinities (isolated molecules, 298.15 K, machine-learned potential, ±0.02 eV)**

O=Cc1ccc2nc(Br)[nH]c2c1:

{"ion_formed": "O=Cc1ccc2[nH+]c(Br)[nH]c2c1", "atom": "N", "proton_affinity_ev": 9.448}
{"ion_formed": "[OH+]=Cc1ccc2nc(Br)[nH]c2c1", "atom": "O", "proton_affinity_ev": 8.922}

O=Cc1ccc2nc(C(F)(F)F)[nH]c2c1:

{"ion_formed": "O=Cc1ccc2[nH+]c(C(F)(F)F)[nH]c2c1", "atom": "N", "proton_affinity_ev": 9.195}
{"ion_formed": "[OH+]=Cc1ccc2nc(C(F)(F)F)[nH]c2c1", "atom": "O", "proton_affinity_ev": 8.716}

O=Cc1ccc2nc(C3CC3)[nH]c2c1:

{"ion_formed": "O=Cc1ccc2[nH+]c(C3CC3)[nH]c2c1", "atom": "N", "proton_affinity_ev": 9.857}
{"ion_formed": "[OH+]=Cc1ccc2nc(C3CC3)[nH]c2c1", "atom": "O", "proton_affinity_ev": 9.272}

O=Cc1ccc2nc(CO)[nH]c2c1:

{"ion_formed": "O=Cc1ccc2[nH+]c(CO)[nH]c2c1", "atom": "N", "proton_affinity_ev": 9.778}
{"ion_formed": "OCc1nc2ccc(C=[OH+])cc2[nH]1", "atom": "O", "proton_affinity_ev": 9.189}

O=Cc1ccc2nc(Cl)[nH]c2c1:

{"ion_formed": "O=Cc1ccc2[nH+]c(Cl)[nH]c2c1", "atom": "N", "proton_affinity_ev": 9.391}
{"ion_formed": "[OH+]=Cc1ccc2nc(Cl)[nH]c2c1", "atom": "O", "proton_affinity_ev": 8.908}

O=Cc1ccc2nc(F)[nH]c2c1:

{"ion_formed": "O=Cc1ccc2[nH+]c(F)[nH]c2c1", "atom": "N", "proton_affinity_ev": 9.193}
{"ion_formed": "[OH+]=Cc1ccc2nc(F)[nH]c2c1", "atom": "O", "proton_affinity_ev": 8.878}

O=Cc1ccc2nc[nH]c2c1:

{"ion_formed": "O=Cc1ccc2[nH+]c[nH]c2c1", "atom": "N", "proton_affinity_ev": 9.608}
{"ion_formed": "[OH+]=Cc1ccc2nc[nH]c2c1", "atom": "O", "proton_affinity_ev": 8.969}

O=Cc1nc2ccc(C(F)(F)F)cc2[nH]1:

{"ion_formed": "O=Cc1[nH]c2cc(C(F)(F)F)ccc2[nH+]1", "atom": "N", "proton_affinity_ev": 9.193}
{"ion_formed": "[OH+]=Cc1nc2ccc(C(F)(F)F)cc2[nH]1", "atom": "O", "proton_affinity_ev": 8.396}